Conformers, calculated (isolated molecules, atoms numbered as in the SMILES, hydrogens last, from a machine-learned potential, ±0.4 kJ/mol)

NC(=O)[C@H]1N[C@H]2SC[C@@H]2[C@@H]1CC1CCCC1:

| conformer | shape | energy above the lowest (kJ/mol) |
| --- | --- | --- |
| 1 | H17-N1-C2-O3 -2°; N1-C2-C4-N5 -10°; C9-C10-C11-C12 -179°; C10-C11-C12-C13 -61° | 0.00 |
| 2 | H17-N1-C2-O3 -1°; N1-C2-C4-N5 -8°; C9-C10-C11-C12 73°; C10-C11-C12-C13 61° | 1.90 |
| 3 | H17-N1-C2-O3 -179°; N1-C2-C4-N5 -5°; C9-C10-C11-C12 163°; C10-C11-C12-C13 -175° | 2.93 |
| 4 | H17-N1-C2-O3 -2°; N1-C2-C4-N5 -9°; C9-C10-C11-C12 75°; C10-C11-C12-C13 74° | 4.72 |
| 5 | H17-N1-C2-O3 -179°; N1-C2-C4-N5 -7°; C9-C10-C11-C12 -179°; C10-C11-C12-C13 -177° | 5.35 |

NC(=O)[C@H]1N[C@@H]2SC[C@H]2[C@H]1CC1CCCC1:

| conformer | shape | energy above the lowest (kJ/mol) |
| --- | --- | --- |
| 1 | H17-N1-C2-O3 -8°; N1-C2-C4-N5 -9°; C9-C10-C11-C12 -73°; C10-C11-C12-C13 178° | 0.00 |
| 2 | H17-N1-C2-O3 -167°; N1-C2-C4-N5 -9°; C9-C10-C11-C12 -74°; C10-C11-C12-C13 -64° | 0.23 |
| 3 | H17-N1-C2-O3 -167°; N1-C2-C4-N5 -9°; C9-C10-C11-C12 -75°; C10-C11-C12-C13 -74° | 1.70 |
| 4 | H17-N1-C2-O3 4°; N1-C2-C4-N5 161°; C9-C10-C11-C12 -73°; C10-C11-C12-C13 179°; hydrogen bond N5-H···O3 2.20 Å | 3.31 |
| 5 | H17-N1-C2-O3 -169°; N1-C2-C4-N5 -9°; C9-C10-C11-C12 -101°; C10-C11-C12-C13 55° | 6.08 |